Computed bond lengths and angles (isolated molecules, atoms numbered as in the SMILES, hydrogens last):

**COC(=O)OB(O)[C@@H]1C[C@@H]1[Si@@](C)(CCCO)CNO**

bond      length (Å)
C1-O2     1.433
O2-C3     1.326
C3=O4     1.209
C3-O5     1.323
O5-B6     1.405
B6-O7     1.342
B6-C8     1.552
C8-C9     1.515
C9-C10    1.502
C10-Si11  1.874
Si11-C12  1.868
Si11-C13  1.872
C13-C14   1.532
C14-C15   1.518
C15-O16   1.417
Si11-C17  1.898
C17-N18   1.467
N18-O19   1.436
C10-C8    1.537
C1-H20    1.083
C1-H21    1.086
C1-H22    1.086
O7-H23    0.977
C8-H24    1.080
C9-H25    1.081
C9-H26    1.080
C10-H27   1.088
C12-H28   1.091
C12-H29   1.091
C12-H30   1.090
C13-H31   1.096
C13-H32   1.094
C14-H33   1.092
C14-H34   1.094
C15-H35   1.093
C15-H36   1.094
O16-H37   0.962
C17-H38   1.093
C17-H39   1.096
N18-H40   1.014
O19-H41   0.961

angle        value (degrees)
C1-O2-C3     114.2
O2-C3-O4     124.3
O2-C3-O5     108.8
O4-C3-O5     126.9
C3-O5-B6     125.7
O5-B6-O7     111.7
O5-B6-C8     123.1
O7-B6-C8     125.0
B6-C8-C9     117.7
B6-C8-C10    121.6
C9-C8-C10    58.9
C8-C9-C10    61.3
C9-C10-Si11  130.8
C9-C10-C8    59.8

**COC(=O)OB(O)[C@@H]1C[C@H]1[Si@](C)(CCCO)CNO**

bond      length (Å)
C1-O2     1.435
O2-C3     1.324
C3=O4     1.210
C3-O5     1.329
O5-B6     1.417
B6-O7     1.342
B6-C8     1.540
C8-C9     1.512
C9-C10    1.499
C10-Si11  1.856
Si11-C12  1.871
Si11-C13  1.879
C13-C14   1.533
C14-C15   1.517
C15-O16   1.419
Si11-C17  1.890
C17-N18   1.457
N18-O19   1.446
C10-C8    1.536
C1-H20    1.086
C1-H21    1.083
C1-H22    1.086
O7-H23    0.969
C8-H24    1.082
C9-H25    1.081
C9-H26    1.080
C10-H27   1.085
C12-H28   1.091
C12-H29   1.091
C12-H30   1.092
C13-H31   1.094
C13-H32   1.095
C14-H33   1.091
C14-H34   1.095
C15-H35   1.090
C15-H36   1.095
O16-H37   0.959
C17-H38   1.091
C17-H39   1.098
N18-H40   1.014
O19-H41   0.959

angle        value (degrees)
C1-O2-C3     114.2
O2-C3-O4     124.7
O2-C3-O5     109.0
O4-C3-O5     126.3
C3-O5-B6     123.0
O5-B6-O7     122.3
O5-B6-C8     115.3
O7-B6-C8     122.4
B6-C8-C9     119.7
B6-C8-C10    118.2
C9-C8-C10    58.9
C8-C9-C10    61.4
C9-C10-Si11  121.6
C9-C10-C8    59.7

**C#Cc1nnn(C(=C)[C@@H](C)SC)n1**

bond     length (Å)
C1#C2    1.204
C2-C3    1.420
C3:N4    1.358
N4:N5    1.303
N5:N6    1.328
N6-C7    1.426
C7=C8    1.331
C7-C9    1.498
C9-C10   1.518
C9-S11   1.826
S11-C12  1.800
N6:N13   1.323
N13:C3   1.329
C1-H14   1.062
C8-H15   1.078
C8-H16   1.078
C9-H17   1.090
C10-H18  1.090
C10-H19  1.087
C10-H20  1.089
C12-H21  1.089
C12-H22  1.087
C12-H23  1.087

angle      value (degrees)
C1-C2-C3   179.4
C2-C3-N4   123.9
C2-C3-N13  123.7
N4-C3-N13  112.4
C3-N4-N5   106.0
N4-N5-N6   106.4
N5-N6-C7   123.1
N5-N6-N13  113.9
C7-N6-N13  123.0
N6-C7-C8   118.5
N6-C7-C9   114.3
C8-C7-C9   127.1
C7-C9-C10  113.5
C7-C9-S11  109.5

**C[C@@H](CCCN)O[N+](=O)[O-]**

bond    length (Å)
C1-C2   1.512
C2-C3   1.515
C3-C4   1.526
C4-C5   1.522
C5-N6   1.463
C2-O7   1.458
O7-N8   1.394
N8=O9   1.200
N8-O10  1.208
C1-H11  1.089
C1-H12  1.089
C1-H13  1.087
C2-H14  1.087
C3-H15  1.092
C3-H16  1.090
C4-H17  1.093
C4-H18  1.090
C5-H19  1.095
C5-H20  1.091
N6-H21  1.011
N6-H22  1.012

angle      value (degrees)
C1-C2-C3   112.9
C1-C2-O7   110.1
C3-C2-O7   104.3
C2-C3-C4   114.4
C3-C4-C5   114.1
C4-C5-N6   110.7
C2-O7-N8   114.9
O7-N8-O9   112.8
O7-N8-O10  118.2
O9-N8-O10  128.9

**CCc1nnc(/C(=C/c2nnon2)C(=O)O)nc1NO**

bond     length (Å)
C1-C2    1.530
C2-C3    1.496
C3:N4    1.312
N4:N5    1.349
N5:C6    1.319
C6-C7    1.473
C7=C8    1.340
C8-C9    1.447
C9:N10   1.386
N10:N11  1.250
N11:O12  1.401
O12:N13  1.349
C7-C14   1.503
C14=O15  1.198
C14-O16  1.337
C6:N17   1.349
N17:C18  1.316
C18-N19  1.361
N19-O20  1.400
C18:C3   1.428
N13:C9   1.305
C1-H21   1.089
C1-H22   1.088
C1-H23   1.088
C2-H24   1.094
C2-H25   1.088
C8-H26   1.080
O16-H27  0.967
N19-H28  1.009
O20-H29  0.974

angle      value (degrees)
C1-C2-C3   112.0
C2-C3-N4   118.2
C2-C3-C18  122.5
N4-C3-C18  119.3
C3-N4-N5   120.0
N4-N5-C6   118.1
N5-C6-C7   115.3
N5-C6-N17  126.3
C7-C6-N17  118.4
C6-C7-C8   121.1
C6-C7-C14  115.1
C8-C7-C14  123.7
C7-C8-C9   125.5
C8-C9-N10  125.9